**Geometry and vibrations (calculated, gas phase, Å, at the energy minimum)**

O=C(O)OB(O)c1cccc([C@@H](F)c2csnn2)c1/C=N\O, C11H9BFN3O5S

Vibrational wavenumbers, cm⁻¹: 18, 29, 30, 46, 53, 66, 85, 92, 101, 141, 177, 191, 203, 225, 238, 262, 294, 304, 338, 393, 440, 450, 475, 485, 510, 515, 541, 582, 594, 602, 627, 652, 662, 686, 716, 752, 760, 782, 793, 806, 816, 828, 854, 871, 884, 897, 899, 938, 958, 968, 1008, 1010, 1078, 1092, 1105, 1136, 1177, 1197, 1223, 1240, 1277, 1284, 1288, 1299, 1329, 1338, 1353, 1369, 1388, 1418, 1444, 1484, 1505, 1539, 1623, 1637, 1697, 1789, 3114, 3188, 3201, 3208, 3211, 3273, 3682, 3808, 3838
Zero-point energy: 132.2 kcal/mol
Entropy at 298.15 K (vibrations below 60 cm^-1 counted as 60): 614.6 J/(mol K)
Rotational constants (GHz): 0.423, 0.151, 0.138

31
O=C(O)OB(O)c1cccc([C@@H](F)c2csnn2)c1/C=N\O C11H9BFN3O5S
C 1.432 0.466 0.022
O -5.100 0.562 -0.687
F 3.686 -0.094 -0.460
C 2.570 -1.529 0.992
H 2.159 -1.223 -1.085
C 0.969 2.693 0.818
C 3.719 -1.793 1.687
H 1.317 3.632 1.226
O 0.559 -0.483 -2.761
C 1.871 1.671 0.560
H -0.929 -1.726 -0.211
C 2.434 -0.638 -0.210
H 0.608 -0.901 -3.624
H -4.087 2.079 -0.279
O -3.155 2.293 -0.120
H -1.086 3.293 0.750
O -4.441 -1.571 -0.899
C -0.377 2.501 0.553
H -5.388 -1.672 -1.047
S 3.321 -2.840 2.947
N -0.170 -1.430 -2.018
N 1.465 -2.159 1.487
O -2.936 -0.076 -0.477
N 1.698 -2.891 2.519
B -2.389 1.196 -0.207
H 2.925 1.806 0.760
C -4.230 -0.277 -0.686
H 4.708 -1.420 1.491
C 0.074 0.268 -0.247
C -0.375 -1.029 -0.823
C -0.852 1.291 0.030

N#Cc1nn[nH]c1N(OC(=O)[C@@H]1CCNC1)[P@@](CF)CC(F)(F)F, C11H13F4N6O2P

Vibrational wavenumbers, cm⁻¹: 16, 22, 26, 32, 39, 47, 69, 74, 81, 94, 114, 128, 146, 165, 167, 180, 200, 239, 263, 269, 305, 319, 336, 361, 369, 416, 430, 433, 505, 538, 539, 548, 556, 583, 597, 615, 639, 655, 693, 695, 719, 751, 768, 818, 824, 841, 866, 875, 885, 920, 928, 942, 952, 962, 1004, 1016, 1034, 1042, 1058, 1072, 1078, 1084, 1123, 1153, 1166, 1207, 1223, 1235, 1249, 1261, 1262, 1276, 1278, 1285, 1291, 1303, 1331, 1339, 1360, 1378, 1395, 1410, 1437, 1454, 1497, 1498, 1512, 1524, 1540, 1641, 1844, 2288, 2992, 3026, 3048, 3071, 3087, 3092, 3099, 3125, 3135, 3139, 3152, 3549, 3648
Zero-point energy: 165.6 kcal/mol
Entropy at 298.15 K (vibrations below 60 cm^-1 counted as 60): 679.6 J/(mol K)
Rotational constants (GHz): 0.251, 0.210, 0.151

37
N#Cc1nn[nH]c1N(OC(=O)[C@@H]1CCNC1)[P@@](CF)CC(F)(F)F C11H13F4N6O2P
C 0.021 -2.026 -1.569
C -3.404 0.869 -0.197
F 0.521 3.158 -1.598
N -0.377 1.322 0.716
H -0.237 -2.732 -2.368
H 0.201 -1.050 -2.012
H 1.959 -2.695 -1.299
C -0.860 -3.395 0.150
H 3.116 1.586 -0.389
N -2.663 3.973 1.279
F 2.355 4.009 -0.854
C 1.828 2.915 -1.415
C -1.466 2.157 0.782
H -2.088 -1.917 -0.946
H 1.691 0.817 -1.114
N 1.149 -2.456 -0.745
N -3.470 3.136 0.732
H 0.874 -4.562 -0.466
H 1.398 -0.024 2.692
O -0.947 -1.008 1.672
N -1.433 3.391 1.313
O -0.596 0.253 -0.176
H 1.749 -0.627 1.044
C 0.665 -3.614 0.035
C 1.874 0.204 1.741
F 2.379 2.781 -2.624
C -2.785 1.993 0.404
P 1.223 1.800 1.076
H -0.646 3.883 1.700
H -1.401 -4.162 -0.400
H -1.209 -3.398 1.178
H 1.152 -3.631 1.008
C 2.046 1.692 -0.570
C -0.885 -0.936 0.484
C -1.090 -2.040 -0.525
F 3.236 0.408 1.942
N -3.877 -0.074 -0.678